Proton affinities of CNc1c(C)cccc1N (calculated, isolated molecules, 298.15 K, ±2 kJ/mol)

ion formed	atom	proton affinity (kJ/mol)
C[NH2+]c1c(C)cccc1N	N	945
CNc1c(C)cccc1[NH3+]	N	922